# Calculated enthalpies of homolysis (isolated molecules, 298.15 K, ±0.5 kcal/mol)

## CC(=O)NCCOC(C)=O

bond,radicals formed,enthalpy of homolysis (kcal/mol)
C-C,[CH3] + CC(=O)OCCN[C]=O,88.8
C-N,C[C]=O + CC(=O)OCC[NH],97.8
C-N,CC([NH])=O + [CH2]COC(C)=O,97.7
C-C,[CH2]NC(C)=O + [CH2]OC(C)=O,84.3
C-O,[CH2]CNC(C)=O + CC([O])=O,90.7
C-O,CC(=O)NCC[O] + C[C]=O,99.9
C-C,CC(=O)NCCO[C]=O + [CH3],94.2
C-H,[CH2]C(=O)NCCOC(C)=O + [H],98.9
N-H,CC(=O)[N]CCOC(C)=O + [H],108.0
C-H,CC(=O)N[CH]COC(C)=O + [H],90.5
C-H,CC(=O)NC[CH]OC(C)=O + [H],100.1
C-H,[CH2]C(=O)OCCNC(C)=O + [H],99.8

## CC(=O)NCCON=O

bond,radicals formed,enthalpy of homolysis (kcal/mol)
C-C,[CH3] + O=[C]NCCON=O,89.5
C-N,C[C]=O + [NH]CCON=O,97.9
C-N,CC([NH])=O + [CH2]CON=O,97.6
C-C,[CH2]NC(C)=O + [CH2]ON=O,82.8
C-O,[CH2]CNC(C)=O + [O]N=O,61.8
N-O,CC(=O)NCC[O] + [N]=O,41.6
C-H,[CH2]C(=O)NCCON=O + [H],98.6
N-H,CC(=O)[N]CCON=O + [H],108.9
C-H,CC(=O)N[CH]CON=O + [H],94.4
C-H,CC(=O)NC[CH]ON=O + [H],98.2

## CC(=O)NCCc1ccc(Cl)cc1

bond,radicals formed,enthalpy of homolysis (kcal/mol)
C-C,[CH3] + O=[C]NCCc1ccc(Cl)cc1,88.7
C-N,C[C]=O + [NH]CCc1ccc(Cl)cc1,97.3
C-N,CC([NH])=O + [CH2]Cc1ccc(Cl)cc1,97.3
C-C,[CH2]NC(C)=O + [CH2]c1ccc(Cl)cc1,72.2
C-C,[CH2]CNC(C)=O + Clc1cc[c]cc1,105.3
C-Cl,CC(=O)NCCc1cc[c]cc1 + [Cl],97.1
C-H,[CH2]C(=O)NCCc1ccc(Cl)cc1 + [H],98.4
N-H,CC(=O)[N]CCc1ccc(Cl)cc1 + [H],108.3
C-H,CC(=O)N[CH]Cc1ccc(Cl)cc1 + [H],93.7
C-H,CC(=O)NC[CH]c1ccc(Cl)cc1 + [H],89.0
C-H,CC(=O)NCCc1[c]cc(Cl)cc1 + [H],112.6
C-H,CC(=O)NCCc1c[c]c(Cl)cc1 + [H],114.3

## CC(=O)OCCC(N)=O

bond,radicals formed,enthalpy of homolysis (kcal/mol)
C-C,[CH3] + NC(=O)CCO[C]=O,94.7
C-O,C[C]=O + NC(=O)CC[O],99.6
C-O,CC([O])=O + [CH2]CC(N)=O,89.4
C-C,[CH2]OC(C)=O + [CH2]C(N)=O,86.5
C-C,[CH2]COC(C)=O + N[C]=O,88.4
C-N,CC(=O)OCC[C]=O + [NH2],99.6
C-H,[CH2]C(=O)OCCC(N)=O + [H],98.6
C-H,CC(=O)O[CH]CC(N)=O + [H],98.0
C-H,CC(=O)OC[CH]C(N)=O + [H],95.3
N-H,CC(=O)OCCC([NH])=O + [H],112.6

## CC(=O)OCCC1CO1

bond,radicals formed,enthalpy of homolysis (kcal/mol)
C-C,[CH3] + O=[C]OCCC1CO1,94.2
C-O,C[C]=O + [O]CCC1CO1,99.9
C-O,CC([O])=O + [CH2]CC1CO1,89.4
C-C,[CH2]OC(C)=O + [CH2]C1CO1,87.4
C-C,[CH2]COC(C)=O + [CH]1CO1,97.2
C-H,[CH2]C(=O)OCCC1CO1 + [H],98.6
C-H,CC(=O)O[CH]CC1CO1 + [H],98.7
C-H,CC(=O)OC[CH]C1CO1 + [H],97.4
C-H,CC(=O)OCC[C]1CO1 + [H],103.0
C-H,CC(=O)OCCC1[CH]O1 + [H],103.8

## CC(=O)OCCCC(=O)O

bond,radicals formed,enthalpy of homolysis (kcal/mol)
C-C,[CH3] + O=[C]OCCCC(=O)O,94.0
C-O,C[C]=O + [O]CCCC(=O)O,99.5
C-O,CC([O])=O + [CH2]CCC(=O)O,89.7
C-C,[CH2]OC(C)=O + [CH2]CC(=O)O,90.0
C-C,[CH2]COC(C)=O + [CH2]C(=O)O,87.6
C-C,[CH2]CCOC(C)=O + O=[C]O,93.7
C-O,CC(=O)OCCC[C]=O + [OH],109.8
C-H,[CH2]C(=O)OCCCC(=O)O + [H],98.7
C-H,CC(=O)O[CH]CCC(=O)O + [H],98.6
C-H,CC(=O)OC[CH]CC(=O)O + [H],100.7
C-H,CC(=O)OCC[CH]C(=O)O + [H],94.0
O-H,CC(=O)OCCCC([O])=O + [H],109.2